## Computed reaction enthalpies from bond strengths (isolated molecules, 298.15 K, bond dissociation enthalpies in kJ/mol, ±3 kJ/mol)

COC(=O)N1CCC(Cc2ccccc2)CC1=O + ClCl (chlorine) -> O=C1CC(Cc2ccccc2)CCN1Cl + COC(=O)Cl; broken N-C in COC(=O)N1CCC(Cc2ccccc2)CC1=O 407.0, Cl-Cl in ClCl (chlorine) 242.0; formed N-Cl in O=C1CC(Cc2ccccc2)CCN1Cl 264.6, C-Cl in COC(=O)Cl 359.7; ΔH 649.0 - 624.3 = 24.7 kJ/mol